Conformers, computed (gas phase, atoms numbered as in the SMILES, hydrogens last, from a machine-learned potential, ±0.4 kJ/mol):

**CC(C)C[C@@H](C)C1CC1**

{"conformer": "1", "shape": "C1-C2-C4-C5 -179°; C2-C4-C5-C6 58°; C4-C5-C7-C8 153°", "delta_e_kj_per_mol": 0.0}
{"conformer": "2", "shape": "C1-C2-C4-C5 -65°; C2-C4-C5-C6 175°; C4-C5-C7-C8 162°", "delta_e_kj_per_mol": 0.5}
{"conformer": "3", "shape": "C1-C2-C4-C5 -60°; C2-C4-C5-C6 180°; C4-C5-C7-C8 -72°", "delta_e_kj_per_mol": 6.5}
{"conformer": "4", "shape": "C1-C2-C4-C5 -60°; C2-C4-C5-C6 96°; C4-C5-C7-C8 153°", "delta_e_kj_per_mol": 8.6}
{"conformer": "5", "shape": "C1-C2-C4-C5 -61°; C2-C4-C5-C6 -47°; C4-C5-C7-C8 146°", "delta_e_kj_per_mol": 10.7}

**CC(C)C[C@@H](C)N(C)C**

{"conformer": "1", "shape": "C1-C2-C4-C5 180°; C2-C4-C5-C6 -177°; C4-C5-N7-C8 -69°", "delta_e_kj_per_mol": 0.0}
{"conformer": "2", "shape": "C1-C2-C4-C5 58°; C2-C4-C5-C6 59°; C4-C5-N7-C8 160°", "delta_e_kj_per_mol": 4.8}
{"conformer": "3", "shape": "C1-C2-C4-C5 59°; C2-C4-C5-C6 61°; C4-C5-N7-C8 71°", "delta_e_kj_per_mol": 5.2}
{"conformer": "4", "shape": "C1-C2-C4-C5 84°; C2-C4-C5-C6 173°; C4-C5-N7-C8 -72°", "delta_e_kj_per_mol": 7.1}
{"conformer": "5", "shape": "C1-C2-C4-C5 57°; C2-C4-C5-C6 52°; C4-C5-N7-C8 180°", "delta_e_kj_per_mol": 7.4}

**CC(C)C[C@@H](C)S(C)(=O)=O**

{"conformer": "1", "shape": "C1-C2-C4-C5 58°; C2-C4-C5-C6 59°; C4-C5-S7-C8 62°", "delta_e_kj_per_mol": 0.0}
{"conformer": "2", "shape": "C1-C2-C4-C5 58°; C2-C4-C5-C6 62°; C4-C5-S7-C8 -64°", "delta_e_kj_per_mol": 0.1}
{"conformer": "3", "shape": "C1-C2-C4-C5 58°; C2-C4-C5-C6 61°; C4-C5-S7-C8 174°", "delta_e_kj_per_mol": 0.2}
{"conformer": "4", "shape": "C1-C2-C4-C5 -178°; C2-C4-C5-C6 175°; C4-C5-S7-C8 -172°", "delta_e_kj_per_mol": 2.0}
{"conformer": "5", "shape": "C1-C2-C4-C5 -179°; C2-C4-C5-C6 176°; C4-C5-S7-C8 -50°", "delta_e_kj_per_mol": 3.1}

**CC(C)CC(F)(F)F**

{"conformer": "1", "shape": "C1-C2-C4-C5 -65°; C2-C4-C5-F6 -170°", "delta_e_kj_per_mol": 0.0}
{"conformer": "2", "shape": "C1-C2-C4-C5 64°; C2-C4-C5-F6 180°", "delta_e_kj_per_mol": 6.3}

**CC(C)CN(C)C**

{"conformer": "1", "shape": "C1-C2-C4-N5 -179°; C2-C4-N5-C6 170°", "delta_e_kj_per_mol": 0.0}
{"conformer": "2", "shape": "C1-C2-C4-N5 -60°; C2-C4-N5-C6 103°", "delta_e_kj_per_mol": 10.3}
{"conformer": "3", "shape": "C1-C2-C4-N5 101°; C2-C4-N5-C6 173°", "delta_e_kj_per_mol": 11.5}
{"conformer": "4", "shape": "C1-C2-C4-N5 -60°; C2-C4-N5-C6 -50°", "delta_e_kj_per_mol": 14.9}

**CC(C)N[N+](=O)[O-]**

{"conformer": "1", "shape": "C1-C2-N4-N5 -174°; C2-N4-N5-O6 -154°", "delta_e_kj_per_mol": 0.0}
{"conformer": "2", "shape": "C1-C2-N4-N5 152°; C2-N4-N5-O6 -159°", "delta_e_kj_per_mol": 2.3}
{"conformer": "3", "shape": "C1-C2-N4-N5 -52°; C2-N4-N5-O6 -29°", "delta_e_kj_per_mol": 8.5}